Relaxed molecules, calculated positions (Å). Atoms in the order of the SMILES, hydrogens last

29
C12H15NO
C -3.09 0.32 -1.61
N -2.64 -0.10 -0.29
C -1.46 0.17 0.09
C -0.39 0.90 -0.70
C 0.81 0.03 -0.96
C 0.70 -1.10 -1.78
C 1.80 -1.92 -2.00
C 3.02 -1.63 -1.41
C 3.14 -0.51 -0.58
C 2.04 0.31 -0.36
C -1.05 -0.27 1.48
C -0.95 0.90 2.42
C 0.04 0.94 3.49
O 0.22 1.72 2.30
H -3.16 1.41 -1.68
H -4.07 -0.09 -1.79
H -2.42 -0.02 -2.40
H -0.08 1.77 -0.12
H -0.80 1.26 -1.64
H -0.25 -1.33 -2.23
H 1.70 -2.78 -2.64
H 3.88 -2.26 -1.58
H 4.09 -0.28 -0.12
H 2.12 1.17 0.29
H -0.09 -0.77 1.45
H -1.81 -0.96 1.85
H -1.86 1.48 2.55
H -0.15 1.52 4.38
H 0.73 0.11 3.59

Bonds of each atom but hydrogen, with their lengths:
C1: N2 1.46, H15 1.09, H16 1.08, H17 1.09
N2: C1 1.46, C3 1.27
C3: N2 1.27, C4 1.52, C11 1.51
C4: C3 1.52, C5 1.50, H18 1.09, H19 1.09
C5: C4 1.50, C6 1.40, C10 1.40
C6: C5 1.40, C7 1.39, H20 1.08
C7: C6 1.39, C8 1.39, H21 1.08
C8: C7 1.39, C9 1.40, H22 1.08
C9: C8 1.40, C10 1.39, H23 1.08
C10: C5 1.40, C9 1.39, H24 1.08
C11: C3 1.51, C12 1.50, H25 1.08, H26 1.09
C12: C11 1.50, C13 1.46, O14 1.43, H27 1.09
C13: C12 1.46, O14 1.43, H28 1.08, H29 1.08
O14: C12 1.43, C13 1.43

Double bond: N2=C3
Aromatic bonds: C5:C6, C5:C10, C6:C7, C7:C8, C8:C9, C9:C10

SMILES: C/N=C(\Cc1ccccc1)C[C@H]1CO1

23
C9H11NOS
O 1.68 -3.22 1.45
C 1.52 -2.02 1.50
N 1.04 -1.26 0.48
C 0.78 -1.91 -0.78
S 2.26 -2.08 -1.83
C 1.15 0.18 0.49
C -0.14 0.87 0.16
C -0.17 1.90 -0.78
C -1.36 2.56 -1.07
C -2.54 2.19 -0.42
C -2.52 1.16 0.51
C -1.33 0.51 0.80
H 1.75 -1.42 2.40
H 0.07 -1.32 -1.35
H 0.38 -2.90 -0.58
H 2.84 -3.01 -1.05
H 1.49 0.47 1.49
H 1.93 0.49 -0.22
H 0.74 2.18 -1.29
H -1.37 3.35 -1.80
H -3.46 2.70 -0.65
H -3.43 0.87 1.01
H -1.31 -0.30 1.52

Bonds of each atom but hydrogen, with their lengths:
O1: C2 1.21
C2: O1 1.21, N3 1.36, H13 1.11
N3: C2 1.36, C4 1.44, C6 1.44
C4: N3 1.44, S5 1.82, H14 1.08, H15 1.09
S5: C4 1.82, H16 1.35
C6: N3 1.44, C7 1.50, H17 1.10, H18 1.10
C7: C6 1.50, C8 1.39, C12 1.40
C8: C7 1.39, C9 1.39, H19 1.08
C9: C8 1.39, C10 1.40, H20 1.08
C10: C9 1.40, C11 1.39, H21 1.08
C11: C10 1.39, C12 1.39, H22 1.08
C12: C7 1.40, C11 1.39, H23 1.08

Double bond: O1=C2
Aromatic bonds: C7:C8, C7:C12, C8:C9, C9:C10, C10:C11, C11:C12

SMILES: O=CN(CS)Cc1ccccc1

11
C3H5ClS2
Cl -2.11 -0.81 0.13
C -0.94 0.41 -0.46
C -0.18 1.02 0.71
S 1.15 -0.10 1.22
C 1.14 -1.14 -0.27
S 0.27 -0.28 -1.59
H -1.52 1.16 -1.00
H 0.25 1.97 0.38
H -0.85 1.19 1.55
H 0.65 -2.09 -0.06
H 2.16 -1.31 -0.60

Bonds of each atom but hydrogen, with their lengths:
Cl1: C2 1.79
C2: Cl1 1.79, C3 1.52, S6 1.79, H7 1.09
C3: C2 1.52, S4 1.81, H8 1.09, H9 1.09
S4: C3 1.81, C5 1.82
C5: S4 1.82, S6 1.80, H10 1.09, H11 1.09
S6: C2 1.79, C5 1.80

SMILES: Cl[C@H]1CSCS1